Distorted molecules, computed positions (Å) and forces (eV/Å, ±0.009). Atoms in the order of the SMILES, hydrogens last

O=C(CCF)NCB(O)O:

Energy above the relaxed shape: 2.467 eV

atom x y z Fx Fy Fz
O1 -0.404 0.930 1.568 -0.360 1.058 -0.650
C2 -0.291 0.989 0.317 -1.299 -1.325 2.056
C3 -1.228 1.694 -0.592 1.286 3.421 -0.149
C4 -1.687 1.036 -1.846 -3.394 -3.933 4.770
F5 -0.777 0.850 -2.696 5.017 -0.470 -4.279
N6 0.566 0.198 -0.240 2.874 -2.582 -4.429
C7 1.546 -0.642 0.474 2.758 3.668 0.493
B8 1.123 -1.737 1.439 -0.111 -4.094 -0.559
O9 1.643 -3.065 1.429 -0.466 1.829 0.638
O10 0.085 -1.733 2.220 -3.382 5.667 2.187
H11 -0.702 2.702 -0.913 -0.870 -1.758 0.515
H12 -2.043 2.028 0.019 -0.629 -0.005 0.178
H13 -2.161 -0.028 -1.671 0.726 1.723 0.410
H14 -2.456 1.538 -2.263 -2.503 2.200 -1.257
H15 0.701 0.101 -1.320 -0.846 0.766 2.904
H16 2.355 -0.880 -0.253 -0.742 -0.126 0.431
H17 2.109 0.124 1.202 -0.915 -1.371 -1.271
H18 2.204 -3.148 0.695 1.326 -0.515 -1.302
H19 -0.295 -0.625 2.303 1.531 -4.150 -0.685

C/C=C\OS(C)(=O)=O:

Energy above the relaxed shape: 3.035 eV

atom x y z Fx Fy Fz
C1 0.062 -1.647 1.823 7.236 8.735 -0.051
C2 1.197 -1.287 0.630 -2.186 -8.381 5.480
C3 1.323 -0.209 0.075 -0.666 7.031 -3.605
O4 0.445 0.903 0.451 1.712 -1.246 -0.158
S5 -0.028 1.792 -0.718 -7.350 -2.521 -1.474
C6 -1.505 0.871 -1.536 3.049 -3.124 0.163
O7 -0.746 2.830 -0.143 0.046 2.705 1.840
O8 0.776 1.945 -1.818 4.224 0.580 -2.114
H9 -0.460 -0.748 2.113 -0.692 -0.242 -0.505
H10 -0.331 -2.434 1.553 -4.633 -7.426 -2.456
H11 0.755 -1.804 2.598 0.530 -0.681 1.451
H12 1.900 -2.129 0.370 -1.009 1.004 0.182
H13 1.823 -0.045 -0.849 0.831 0.535 -0.166
H14 -1.176 -0.221 -1.897 -0.627 2.442 0.693
H15 -2.293 0.757 -0.864 -0.987 -0.305 1.623
H16 -1.949 1.394 -2.345 0.520 0.899 -0.903